A distorted molecule: calculated positions (Å), relaxed positions (Å), forces (eV/Å, ±0.009) and work on the way back, half of force times distance (eV); atoms in the order of the SMILES, hydrogens last

**COC=C=CC(C)(C)C**

C1: at (0.10, 0.46, 3.17); relaxed (0.08, 0.45, 3.27); force (-0.93, -0.40, 5.17); work (0.27)
O2: at (-0.50, 1.69, 2.93); relaxed (-0.50, 1.69, 2.93); force (0.09, 0.22, -0.90); work (0.00)
C3: at (-0.37, 2.02, 1.61); relaxed (-0.37, 2.02, 1.61); force (-0.23, 0.57, -0.29); work (0.00)
C4: at (0.22, 1.31, 0.69); relaxed (0.22, 1.31, 0.69); force (0.02, -0.02, -0.08); work (0.00)
C5: at (0.78, 0.61, -0.27); relaxed (0.78, 0.61, -0.27); force (-0.02, 0.03, 0.02); work (0.00)
C6: at (0.08, -0.41, -1.15); relaxed (0.08, -0.41, -1.15); force (-0.01, 0.01, 0.02); work (0.00)
C7: at (0.26, 0.02, -2.61); relaxed (0.26, 0.02, -2.61); force (-0.01, -0.01, -0.01); work (0.00)
C8: at (0.76, -1.76, -0.93); relaxed (0.76, -1.76, -0.93); force (-0.02, -0.01, -0.03); work (0.00)
C9: at (-1.40, -0.51, -0.82); relaxed (-1.40, -0.51, -0.82); force (0.01, 0.00, 0.03); work (0.00)
H10: at (-0.09, 0.31, 4.33); relaxed (-0.09, 0.31, 4.33); force (0.46, 0.11, -2.33); work (0.00)
H11: at (1.15, 0.45, 3.06); relaxed (1.15, 0.45, 3.06); force (1.01, 0.12, -0.62); work (0.00)
H12: at (-0.38, -0.37, 2.71); relaxed (-0.38, -0.37, 2.71); force (-0.40, -0.63, -0.94); work (0.00)
H13: at (-0.82, 2.98, 1.40); relaxed (-0.82, 2.98, 1.40); force (0.02, -0.01, -0.05); work (0.00)
H14: at (1.84, 0.75, -0.48); relaxed (1.84, 0.75, -0.48); force (-0.01, 0.01, 0.01); work (0.00)
H15: at (-0.18, -0.73, -3.27); relaxed (-0.18, -0.73, -3.27); force (0.01, 0.01, 0.01); work (0.00)
H16: at (-0.22, 0.97, -2.79); relaxed (-0.22, 0.97, -2.79); force (0.00, 0.00, 0.00); work (0.00)
H17: at (1.32, 0.12, -2.86); relaxed (1.32, 0.12, -2.86); force (0.01, 0.00, -0.01); work (0.00)
H18: at (0.31, -2.51, -1.59); relaxed (0.31, -2.51, -1.59); force (0.01, 0.01, 0.02); work (0.00)
H19: at (0.64, -2.09, 0.10); relaxed (0.64, -2.09, 0.10); force (0.00, 0.00, 0.01); work (0.00)
H20: at (1.82, -1.71, -1.15); relaxed (1.82, -1.71, -1.15); force (0.01, 0.00, 0.00); work (0.00)
H21: at (-1.89, 0.46, -0.95); relaxed (-1.89, 0.46, -0.95); force (0.00, 0.00, -0.01); work (0.00)
H22: at (-1.88, -1.23, -1.47); relaxed (-1.88, -1.23, -1.47); force (-0.01, -0.01, -0.01); work (0.00)
H23: at (-1.55, -0.82, 0.22); relaxed (-1.55, -0.82, 0.22); force (0.01, 0.00, -0.02); work (0.00)

Sum of the work: 0.27 eV. Energy above the relaxed shape: 0.31 eV